**Calculated vibrations (isolated molecules, harmonic)**

O=[N+]([O-])/N=C/C=C/F, C3H3FN2O2

Frequencies (harmonic, cm-1): 25, 108, 118, 221, 320, 356, 378, 538, 645, 723, 779, 870, 878, 954, 1030, 1184, 1201, 1258, 1322, 1344, 1376, 1642, 1653, 1709, 3132, 3211, 3223
Zero-point energy: 181 kJ/mol
Entropy at 298.15 K (vibrations below 60 cm^-1 counted as 60): 365.1 J/(mol K)
Rotational constants (GHz): 10.000, 0.743, 0.695

O=[N+]([O-])/N=C/C=C\F, C3H3FN2O2

Frequencies (harmonic, cm-1): 28, 114, 155, 166, 278, 394, 455, 576, 689, 761, 787, 826, 887, 950, 1025, 1035, 1198, 1255, 1325, 1340, 1436, 1637, 1649, 1706, 3155, 3223, 3241
Zero-point energy: 181 kJ/mol
Entropy at 298.15 K (vibrations below 60 cm^-1 counted as 60): 363.8 J/(mol K)
Rotational constants (GHz): 6.390, 0.916, 0.820

O=[N+]([O-])/N=C\C=C/F, C3H3FN2O2

Frequencies (harmonic, cm-1): 46, 64, 147, 198, 262, 452, 505, 617, 673, 712, 809, 870, 887, 941, 981, 1033, 1185, 1273, 1347, 1358, 1432, 1641, 1645, 1708, 3193, 3213, 3237
Zero-point energy: 182 kJ/mol
Entropy at 298.15 K (vibrations below 60 cm^-1 counted as 60): 365.7 J/(mol K)
Rotational constants (GHz): 5.739, 1.019, 0.994

O=[N+]([O-])/N=C\C=C\F, C3H3FN2O2

Frequencies (harmonic, cm-1): 40, 117, 124, 196, 261, 405, 490, 566, 634, 666, 861, 871, 886, 936, 980, 1176, 1191, 1282, 1340, 1355, 1382, 1641, 1655, 1713, 3164, 3209, 3210
Zero-point energy: 182 kJ/mol
Entropy at 298.15 K (vibrations below 60 cm^-1 counted as 60): 364.5 J/(mol K)
Rotational constants (GHz): 4.803, 1.014, 0.957